Distorted molecules: calculated forces (eV/Å, ±0.009) and positions (Å); atoms in the order of the SMILES, hydrogens last

NC(=O)[C@H](Br)CC=O:

Energy above the relaxed shape: 0.377 eV

14
forces, positions
N 0.072 2.715 -5.231 1.028 1.520 1.475
C 0.422 0.431 2.232 0.723 0.876 0.250
O -0.021 -0.185 0.457 0.841 1.383 -0.842
C 1.140 0.096 -2.450 0.171 -0.536 0.484
Br 0.243 -0.058 0.066 1.566 -1.702 1.150
C -0.552 0.359 0.664 -0.359 -1.077 -0.841
C -1.388 1.942 0.923 -1.601 -0.323 -1.267
O 1.671 -2.024 -1.643 -2.252 0.441 -0.522
H 0.467 -1.683 2.602 1.136 1.024 2.274
H -0.815 -1.394 0.555 1.563 2.408 1.329
H -1.513 0.127 1.460 -0.550 -0.540 1.221
H 0.017 -0.305 -0.010 -0.651 -2.115 -0.731
H 0.089 0.030 -0.257 0.405 -1.011 -1.602
H 0.169 -0.050 0.633 -1.925 -0.452 -2.332

CC(=O)/C=C\C=C/CCO:

Energy above the relaxed shape: 7.092 eV

22
forces, positions
C -0.871 0.440 -5.420 -1.475 3.808 0.920
C -1.865 8.427 8.627 -1.024 2.258 0.931
O 0.458 -2.427 -0.144 -0.917 1.998 2.137
C -1.108 -3.213 -7.626 -0.690 1.655 -0.169
C -0.753 7.271 -12.361 -0.474 0.269 -0.212
C 0.796 -6.680 12.455 -0.167 -0.512 0.702
C -1.094 -2.265 -2.576 0.177 -1.838 0.701
C 1.231 8.777 6.487 0.372 -2.663 -0.759
C 8.687 2.148 0.753 1.705 -2.663 -1.035
O -0.770 -7.855 -11.387 2.286 -1.266 -1.190
H 1.694 -0.470 1.794 -2.486 3.959 0.285
H -0.593 -0.986 1.428 -0.811 4.400 0.158
H -0.087 -0.628 0.202 -1.485 4.354 1.854
H 1.794 -2.292 2.226 -1.134 2.311 -1.131
H -0.490 0.555 2.581 -0.331 -0.094 -1.353
H 1.151 -0.637 -2.678 -0.471 -0.131 1.824
H 0.456 1.371 -1.034 0.098 -2.531 1.596
H -3.203 2.967 -4.164 -0.204 -2.297 -1.442
H -3.492 -10.523 1.683 0.096 -3.519 -0.696
H -1.436 -0.631 -1.596 2.371 -2.950 -0.118
H -0.309 0.615 0.632 2.050 -3.230 -1.930
H -0.199 6.034 10.120 2.299 -0.796 -0.517